## Calculated isomers (isolated molecules, 298.15 K, ±0.3 kcal/mol)

### C7H14O3

isomer,relative enthalpy (kcal/mol)
CC(=O)CCC(CO)CO,23.0
CCCOCOC[C@@H]1CO1,64.5
CC(C)COC(=O)[C@@H](C)O,7.7
CC(=O)O[C@@H](O)CC(C)C,0.0
CCC[C@@](O)(OC)C(C)=O,21.4
C=CC[C@@](O)(CCO)OC,38.2
CC(=O)OCC[C@@H](C)CO,10.8
CC(C)C[C@@H](C)C(=O)OO,58.7
CC(C)(C)CC(=O)OCO,3.8
COC(=O)[C@@H](C)CCCO,12.6
C=CCCC(O)(O)CCO,27.4
CC[C@@](O)(C[C@@H]1CO1)OC,47.9

### C7H18N4O2

isomer,relative enthalpy (kcal/mol)
CN[C@@H]1CC[C@H]1O[C@@H](CNN)NO,0.0
CN[C@@H]1CC[C@@H]1O[C@@H](CNN)NO,5.6
CN[C@@H]1CC[C@H]1O[C@H](CNN)NO,3.2
CN[C@@H]1CC[C@@H]1O[C@H](CNN)NO,3.3